Reaction enthalpies from bond strengths, calculated (gas phase, 298.15 K, bond dissociation enthalpies in kJ/mol, ±2 kJ/mol)

C=COCC=CC(=C)C + [H][H] (hydrogen) -> C=C(C)C=CCO + C=C (ethylene): ΔH -46.0 kJ/mol
  broken: O-C in C=COCC=CC(=C)C 422.9, H-H in [H][H] (hydrogen) 435.4
  formed: O-H in C=C(C)C=CCO 442.2, C-H in C=C (ethylene) 462.1

C=COCC=CC1CO1 + ClCl (chlorine) -> C=COCC=CC1(Cl)CO1 + Cl (hydrogen chloride): ΔH -131.1 kJ/mol
  broken: C-H in C=COCC=CC1CO1 388.7, Cl-Cl in ClCl (chlorine) 242.0
  formed: C-Cl in C=COCC=CC1(Cl)CO1 330.7, H-Cl in Cl (hydrogen chloride) 431.1

C=COCC=CCCO + BrBr (bromine) -> OCCBr + C=COCC=CBr: ΔH -19.2 kJ/mol
  broken: C-C in C=COCC=CCCO 429.5, Br-Br in BrBr (bromine) 192.5
  formed: C-Br in OCCBr 302.7, C-Br in C=COCC=CBr 338.5